Conformers (computed, isolated molecules, atoms numbered as in the SMILES, hydrogens last, ±0.4 kJ/mol)

**CC(=C=O)CCC#N**

{"conformer": "1", "shape": "C1-C2-C5-C6 -63°; C2-C5-C6-C7 -61°", "energy_above_the_lowest_kj_per_mol": 0.00}
{"conformer": "2", "shape": "C1-C2-C5-C6 -69°; C2-C5-C6-C7 177°", "energy_above_the_lowest_kj_per_mol": 0.01}
{"conformer": "3", "shape": "C1-C2-C5-C6 -82°; C2-C5-C6-C7 64°", "energy_above_the_lowest_kj_per_mol": 0.86}
{"conformer": "4", "shape": "C1-C2-C5-C6 180°; C2-C5-C6-C7 -180°", "energy_above_the_lowest_kj_per_mol": 1.40}

15
CC(=C=O)CCC#N conformer 1, 0.00 kJ/mol
C 1.729 0.301 -0.521
C 0.688 -0.636 0.032
C 0.992 -1.459 1.012
O 1.267 -2.199 1.868
C -0.717 -0.619 -0.504
C -1.434 0.718 -0.262
C -1.556 1.017 1.165
N -1.644 1.229 2.297
H 1.805 0.185 -1.604
H 1.482 1.342 -0.309
H 2.710 0.103 -0.094
H -0.696 -0.790 -1.583
H -1.304 -1.422 -0.062
H -2.432 0.695 -0.698
H -0.890 1.534 -0.737

15
CC(=C=O)CCC#N conformer 2, 0.01 kJ/mol
C 1.538 0.266 -1.175
C 0.963 0.410 0.211
C 1.469 1.289 1.047
O 1.921 2.064 1.790
C -0.172 -0.471 0.663
C -1.475 -0.150 -0.083
C -2.555 -1.052 0.315
N -3.386 -1.782 0.653
H 0.795 0.492 -1.940
H 1.886 -0.756 -1.334
H 2.381 0.936 -1.327
H -0.341 -0.365 1.734
H 0.090 -1.516 0.485
H -1.333 -0.241 -1.159
H -1.781 0.876 0.122

15
CC(=C=O)CCC#N conformer 3, 0.86 kJ/mol
C -0.407 -0.995 -1.433
C 0.674 -0.407 -0.559
C 1.834 -0.078 -1.083
O 2.867 0.212 -1.541
C 0.479 -0.225 0.926
C -0.285 1.050 1.316
C -1.662 1.064 0.825
N -2.751 1.054 0.437
H -0.064 -1.104 -2.460
H -1.300 -0.375 -1.437
H -0.685 -1.984 -1.065
H 1.443 -0.191 1.433
H -0.054 -1.094 1.317
H -0.317 1.146 2.402
H 0.229 1.926 0.921

15
CC(=C=O)CCC#N conformer 4, 1.40 kJ/mol
C 1.413 -1.729 0.457
C 0.248 -0.920 -0.050
C -0.711 -1.505 -0.732
O -1.564 -2.025 -1.337
C 0.204 0.557 0.239
C -1.031 1.248 -0.337
C -1.028 2.678 -0.035
N -1.000 3.806 0.217
H 2.348 -1.353 0.039
H 1.479 -1.660 1.543
H 1.322 -2.779 0.189
H 0.230 0.713 1.320
H 1.101 1.030 -0.166
H -1.942 0.812 0.074
H -1.069 1.127 -1.420

**N#CCCC(=O)/C=C/c1ccc(Cl)cc1**

{"conformer": "1", "shape": "C2-C3-C4-C5 180°; C3-C4-C5-O6 0°; C4-C5-C7-C8 1°; C7-C8-C9-C10 -177°", "energy_above_the_lowest_kj_per_mol": 0.00}
{"conformer": "2", "shape": "C2-C3-C4-C5 180°; C3-C4-C5-O6 -1°; C4-C5-C7-C8 -180°; C7-C8-C9-C10 180°", "energy_above_the_lowest_kj_per_mol": 0.15}
{"conformer": "3", "shape": "C2-C3-C4-C5 72°; C3-C4-C5-O6 9°; C4-C5-C7-C8 0°; C7-C8-C9-C10 -2°", "energy_above_the_lowest_kj_per_mol": 4.69}

**N#CCCC(=O)/C=C\c1ccc(Cl)cc1**

{"conformer": "1", "shape": "C2-C3-C4-C5 -69°; C3-C4-C5-O6 -21°; C4-C5-C7-C8 -52°; C7-C8-C9-C10 -35°", "energy_above_the_lowest_kj_per_mol": 0.00}
{"conformer": "2", "shape": "C2-C3-C4-C5 175°; C3-C4-C5-O6 -24°; C4-C5-C7-C8 -56°; C7-C8-C9-C10 142°", "energy_above_the_lowest_kj_per_mol": 5.35}
{"conformer": "3", "shape": "C2-C3-C4-C5 174°; C3-C4-C5-O6 -20°; C4-C5-C7-C8 -58°; C7-C8-C9-C10 144°", "energy_above_the_lowest_kj_per_mol": 5.36}
{"conformer": "4", "shape": "C2-C3-C4-C5 -179°; C3-C4-C5-O6 -2°; C4-C5-C7-C8 4°; C7-C8-C9-C10 87°", "energy_above_the_lowest_kj_per_mol": 9.32}
{"conformer": "5", "shape": "C2-C3-C4-C5 -68°; C3-C4-C5-O6 -44°; C4-C5-C7-C8 35°; C7-C8-C9-C10 -137°", "energy_above_the_lowest_kj_per_mol": 9.69}

**C=CC[C@H](C)OC(=O)CCC#N**

{"conformer": "1", "shape": "C1-C2-C3-C4 -116°; C2-C3-C4-C5 178°; C3-C4-O6-C7 -97°; C4-O6-C7-O8 -5°; O6-C7-C9-C10 -179°", "energy_above_the_lowest_kj_per_mol": 0.00}
{"conformer": "2", "shape": "C1-C2-C3-C4 -113°; C2-C3-C4-C5 176°; C3-C4-O6-C7 -97°; C4-O6-C7-O8 -6°; O6-C7-C9-C10 -162°", "energy_above_the_lowest_kj_per_mol": 0.30}
{"conformer": "3", "shape": "C1-C2-C3-C4 119°; C2-C3-C4-C5 -69°; C3-C4-O6-C7 -82°; C4-O6-C7-O8 0°; O6-C7-C9-C10 -180°", "energy_above_the_lowest_kj_per_mol": 1.33}
{"conformer": "4", "shape": "C1-C2-C3-C4 118°; C2-C3-C4-C5 -177°; C3-C4-O6-C7 -156°; C4-O6-C7-O8 1°; O6-C7-C9-C10 -178°", "energy_above_the_lowest_kj_per_mol": 1.71}
{"conformer": "5", "shape": "C1-C2-C3-C4 116°; C2-C3-C4-C5 64°; C3-C4-O6-C7 -75°; C4-O6-C7-O8 -3°; O6-C7-C9-C10 178°", "energy_above_the_lowest_kj_per_mol": 3.38}

**COC(Cc1ccc(C#N)cc1)(OC)C(F)F**

{"conformer": "1", "shape": "C1-O2-C3-C4 176°; O2-C3-C4-C5 68°; C3-C4-C5-C6 103°; O2-C3-O13-C14 62°; O2-C3-C15-F16 -169°", "energy_above_the_lowest_kj_per_mol": 0.00}
{"conformer": "2", "shape": "C1-O2-C3-C4 -179°; O2-C3-C4-C5 -174°; C3-C4-C5-C6 -73°; O2-C3-O13-C14 -52°; O2-C3-C15-F16 -62°", "energy_above_the_lowest_kj_per_mol": 0.52}
{"conformer": "3", "shape": "C1-O2-C3-C4 -66°; O2-C3-C4-C5 73°; C3-C4-C5-C6 67°; O2-C3-O13-C14 57°; O2-C3-C15-F16 72°", "energy_above_the_lowest_kj_per_mol": 2.27}
{"conformer": "4", "shape": "C1-O2-C3-C4 -66°; O2-C3-C4-C5 -61°; C3-C4-C5-C6 -111°; O2-C3-O13-C14 58°; O2-C3-C15-F16 61°", "energy_above_the_lowest_kj_per_mol": 5.27}
{"conformer": "5", "shape": "C1-O2-C3-C4 -59°; O2-C3-C4-C5 -168°; C3-C4-C5-C6 -72°; O2-C3-O13-C14 60°; O2-C3-C15-F16 -164°", "energy_above_the_lowest_kj_per_mol": 5.82}

**Clc1ccc(C2=C[C@H]2C2CC2)cc1**

{"conformer": "1", "shape": "C4-C5-C6-C7 177°; C7-C8-C9-C10 136°", "energy_above_the_lowest_kj_per_mol": 0.00}
{"conformer": "2", "shape": "C4-C5-C6-C7 -174°; C7-C8-C9-C10 175°", "energy_above_the_lowest_kj_per_mol": 0.24}